Reaction thermochemistry (computed, isolated molecules, 298.15 K, machine-learned potential, ±3 kJ/mol)

reaction: reaction enthalpy (kJ/mol) | ΔG (kJ/mol)
- COOC(C)CC(=O)OC + C -> CC + COOCCC(=O)OC: 29 | 24
- COOC(C)CNC(C)=O + ClCl -> CC(=O)NCC(C)OOCCl + Cl: -135 | -130
- COOC(C)CS(C)(=O)=O + [H][H] -> CC(O)CS(C)(=O)=O + CO: -287 | -302